Calculated enthalpies of homolysis of N#CC(CBr)C(F)F (gas phase, 298.15 K, from a machine-learned potential, ±1.9 kJ/mol)

bond	radicals formed	enthalpy of homolysis (kJ/mol)
C-Br	[CH2]C(C#N)C(F)F + [Br]	290
C-C	N#C[CH]C(F)F + [CH2]Br	343
C-C	N#C[CH]CBr + F[CH]F	346
C-H	N#C[C](CBr)C(F)F + [H]	386
C-H	N#CC([CH]Br)C(F)F + [H]	418
C-H	N#CC(CBr)[C](F)F + [H]	430
C-C	[C]#N + FC(F)[CH]CBr	474
C-F	N#CC([CH]F)CBr + [F]	504